Geometry and vibrations, computed (isolated molecules, Å, at the energy minimum)

CC(C)OC(=O)Cc1ccccc1, C11H14O2:

27
CC(C)OC(=O)Cc1ccccc1 C11H14O2
C -1.514 -3.140 1.049
C -1.569 -1.643 1.239
C -2.446 -0.948 0.220
O -0.206 -1.175 1.093
C 0.073 0.017 1.640
O -0.704 0.665 2.295
C 1.471 0.460 1.282
C 1.460 1.086 -0.092
C 1.041 2.405 -0.256
C 0.990 2.975 -1.523
C 1.357 2.230 -2.639
C 1.774 0.914 -2.482
C 1.822 0.344 -1.214
H -1.147 -3.382 0.051
H -0.855 -3.600 1.782
H -2.511 -3.562 1.162
H -1.895 -1.391 2.248
H -2.440 0.128 0.378
H -3.472 -1.305 0.311
H -2.091 -1.164 -0.787
H 1.788 1.182 2.031
H 2.137 -0.399 1.298
H 0.749 2.983 0.611
H 0.666 4.000 -1.638
H 1.318 2.674 -3.624
H 2.061 0.329 -3.344
H 2.142 -0.682 -1.092

Frequencies (harmonic, cm-1): 12, 22, 42, 93, 117, 176, 216, 229, 266, 292, 341, 408, 410, 432, 474, 482, 536, 628, 645, 706, 734, 781, 836, 858, 864, 908, 935, 940, 959, 967, 988, 1002, 1006, 1020, 1050, 1100, 1150, 1156, 1174, 1182, 1200, 1214, 1225, 1296, 1323, 1339, 1364, 1375, 1391, 1415, 1425, 1483, 1489, 1490, 1494, 1504, 1518, 1533, 1634, 1653, 1787, 3044, 3047, 3082, 3086, 3120, 3130, 3135, 3141, 3144, 3177, 3179, 3189, 3198, 3208
Zero-point energy: 143.2 kcal/mol
Entropy at 298.15 K (vibrations below 60 cm^-1 counted as 60): 468.6 J/(mol K)
Rotational constants (GHz): 1.418, 0.463, 0.427

O=c1ccoc(C(F)(F)F)c1, C6H3F3O2:

14
O=c1ccoc(C(F)(F)F)c1 C6H3F3O2
O 2.828 -1.009 -0.025
C 1.670 -0.709 0.210
C 0.975 -1.057 1.448
C -0.297 -0.688 1.650
O -1.032 0.017 0.754
C -0.429 0.352 -0.406
C -1.378 1.123 -1.285
F -0.794 1.455 -2.432
F -1.780 2.243 -0.684
F -2.463 0.402 -1.563
C 0.833 0.044 -0.730
H 1.500 -1.615 2.208
H -0.873 -0.905 2.535
H 1.242 0.348 -1.680

Frequencies (harmonic, cm-1): 42, 115, 152, 172, 310, 313, 381, 410, 480, 507, 524, 588, 681, 694, 735, 770, 839, 888, 903, 954, 971, 1050, 1087, 1208, 1238, 1251, 1268, 1320, 1426, 1449, 1641, 1698, 1741, 3227, 3240, 3248
Zero-point energy: 53.6 kcal/mol
Entropy at 298.15 K (vibrations below 60 cm^-1 counted as 60): 390.2 J/(mol K)
Rotational constants (GHz): 2.238, 0.767, 0.634

COC(=O)c1cnnc2cnccc12, C9H7N3O2:

21
COC(=O)c1cnnc2cnccc12 C9H7N3O2
C 1.090 2.072 3.116
O 1.302 1.088 2.095
C 0.251 0.889 1.292
O -0.793 1.483 1.405
C 0.532 -0.147 0.258
C 1.709 -0.860 0.283
N 2.050 -1.825 -0.611
N 1.229 -2.119 -1.575
C 0.044 -1.460 -1.670
C -0.803 -1.835 -2.748
N -1.972 -1.291 -2.967
C -2.373 -0.316 -2.101
C -1.648 0.130 -1.029
C -0.381 -0.452 -0.780
H 2.017 2.109 3.675
H 0.871 3.036 2.666
H 0.262 1.778 3.755
H 2.446 -0.682 1.050
H -0.458 -2.610 -3.421
H -3.344 0.110 -2.311
H -2.030 0.903 -0.383

Frequencies (harmonic, cm-1): 21, 83, 143, 152, 164, 173, 229, 280, 344, 377, 397, 457, 473, 526, 551, 578, 674, 694, 775, 800, 826, 835, 862, 891, 962, 968, 987, 1011, 1042, 1060, 1105, 1173, 1186, 1217, 1225, 1258, 1282, 1302, 1334, 1401, 1426, 1456, 1481, 1497, 1507, 1528, 1565, 1613, 1650, 1781, 3071, 3156, 3182, 3188, 3194, 3233, 3252
Zero-point energy: 96.6 kcal/mol
Entropy at 298.15 K (vibrations below 60 cm^-1 counted as 60): 436.1 J/(mol K)
Rotational constants (GHz): 1.396, 0.516, 0.378